Calculated conformers (gas phase, atoms numbered as in the SMILES, hydrogens last, from a machine-learned potential, ±0.4 kJ/mol):

**C#C/C=C/S[C@H](C=C)[C@@H]1CO1**

conformer: shape, energy above the lowest (kJ/mol)
1: C3-C4-S5-C6 154°; C4-S5-C6-C7 59°; S5-C6-C7-C8 -125°; S5-C6-C9-C10 -91°, 0.00
2: C3-C4-S5-C6 -148°; C4-S5-C6-C7 -162°; S5-C6-C7-C8 -128°; S5-C6-C9-C10 -94°, 1.78
3: C3-C4-S5-C6 -153°; C4-S5-C6-C7 -67°; S5-C6-C7-C8 112°; S5-C6-C9-C10 149°, 1.82
4: C3-C4-S5-C6 -152°; C4-S5-C6-C7 64°; S5-C6-C7-C8 116°; S5-C6-C9-C10 157°, 2.19
5: C3-C4-S5-C6 163°; C4-S5-C6-C7 -57°; S5-C6-C7-C8 120°; S5-C6-C9-C10 -87°, 3.14

**C#C/C=C\S[C@H](C=C)[C@H]1CO1**

1: C3-C4-S5-C6 177°; C4-S5-C6-C7 -166°; S5-C6-C7-C8 -124°; S5-C6-C9-C10 -151°, 0.00
2: C3-C4-S5-C6 174°; C4-S5-C6-C7 65°; S5-C6-C7-C8 8°; S5-C6-C9-C10 105°, 1.14
3: C3-C4-S5-C6 174°; C4-S5-C6-C7 56°; S5-C6-C7-C8 -125°; S5-C6-C9-C10 -146°, 2.81
4: C3-C4-S5-C6 -175°; C4-S5-C6-C7 -65°; S5-C6-C7-C8 120°; S5-C6-C9-C10 95°, 3.64
5: C3-C4-S5-C6 -174°; C4-S5-C6-C7 59°; S5-C6-C7-C8 113°; S5-C6-C9-C10 -15°, 4.33

**C#C/C=C\S[C@H](C=C)[C@@H]1CO1**

1: C3-C4-S5-C6 169°; C4-S5-C6-C7 57°; S5-C6-C7-C8 -128°; S5-C6-C9-C10 -90°, 0.00
2: C3-C4-S5-C6 -177°; C4-S5-C6-C7 69°; S5-C6-C7-C8 116°; S5-C6-C9-C10 158°, 1.36
3: C3-C4-S5-C6 -170°; C4-S5-C6-C7 -65°; S5-C6-C7-C8 114°; S5-C6-C9-C10 151°, 2.00
4: C3-C4-S5-C6 173°; C4-S5-C6-C7 -158°; S5-C6-C7-C8 -109°; S5-C6-C9-C10 26°, 3.56
5: C3-C4-S5-C6 168°; C4-S5-C6-C7 63°; S5-C6-C7-C8 9°; S5-C6-C9-C10 -91°, 4.02

**O=C(CCC(=O)C(F)F)c1cccs1**

1: O1-C2-C3-C4 4°; C2-C3-C4-C5 -64°; C3-C4-C5-O6 -42°; C4-C5-C7-F8 46°; O1-C2-C10-C11 178°, 0.00
2: O1-C2-C3-C4 -11°; C2-C3-C4-C5 -69°; C3-C4-C5-O6 -7°; C4-C5-C7-F8 63°; O1-C2-C10-C11 -3°, 2.92
3: O1-C2-C3-C4 6°; C2-C3-C4-C5 67°; C3-C4-C5-O6 15°; C4-C5-C7-F8 -64°; O1-C2-C10-C11 0°, 2.95
4: O1-C2-C3-C4 -4°; C2-C3-C4-C5 176°; C3-C4-C5-O6 -7°; C4-C5-C7-F8 -68°; O1-C2-C10-C11 179°, 2.99
5: O1-C2-C3-C4 1°; C2-C3-C4-C5 -180°; C3-C4-C5-O6 2°; C4-C5-C7-F8 -58°; O1-C2-C10-C11 0°, 6.25